**Bond lengths and angles (calculated, isolated molecules, atoms numbered as in the SMILES, hydrogens last)**

C=C[C@H](F)O/C=C/P(C)C:

{"bond": "C1=C2", "length_angstrom": 1.329}
{"bond": "C2-C3", "length_angstrom": 1.486}
{"bond": "C3-F4", "length_angstrom": 1.385}
{"bond": "C3-O5", "length_angstrom": 1.388}
{"bond": "O5-C6", "length_angstrom": 1.366}
{"bond": "C6=C7", "length_angstrom": 1.336}
{"bond": "C7-P8", "length_angstrom": 1.808}
{"bond": "P8-C9", "length_angstrom": 1.838}
{"bond": "P8-C10", "length_angstrom": 1.839}
{"bond": "C1-H11", "length_angstrom": 1.082}
{"bond": "C1-H12", "length_angstrom": 1.079}
{"bond": "C2-H13", "length_angstrom": 1.082}
{"bond": "C3-H14", "length_angstrom": 1.092}
{"bond": "C6-H15", "length_angstrom": 1.081}
{"bond": "C7-H16", "length_angstrom": 1.085}
{"bond": "C9-H17", "length_angstrom": 1.089}
{"bond": "C9-H18", "length_angstrom": 1.090}
{"bond": "C9-H19", "length_angstrom": 1.091}
{"bond": "C10-H20", "length_angstrom": 1.089}
{"bond": "C10-H21", "length_angstrom": 1.091}
{"bond": "C10-H22", "length_angstrom": 1.090}

{"angle": "C1-C2-C3", "value_degrees": 122.0}
{"angle": "C2-C3-F4", "value_degrees": 109.2}
{"angle": "C2-C3-O5", "value_degrees": 108.5}
{"angle": "F4-C3-O5", "value_degrees": 109.0}
{"angle": "C3-O5-C6", "value_degrees": 117.1}
{"angle": "O5-C6-C7", "value_degrees": 127.8}
{"angle": "C6-C7-P8", "value_degrees": 118.8}
{"angle": "C7-P8-C9", "value_degrees": 99.4}
{"angle": "C7-P8-C10", "value_degrees": 99.3}
{"angle": "C9-P8-C10", "value_degrees": 98.5}

O=C1C=CC=C[C@H]1Cc1ccccc1:

{"bond": "O1=C2", "length_angstrom": 1.220}
{"bond": "C2-C3", "length_angstrom": 1.464}
{"bond": "C3=C4", "length_angstrom": 1.347}
{"bond": "C4-C5", "length_angstrom": 1.455}
{"bond": "C5=C6", "length_angstrom": 1.339}
{"bond": "C6-C7", "length_angstrom": 1.494}
{"bond": "C7-C8", "length_angstrom": 1.551}
{"bond": "C8-C9", "length_angstrom": 1.505}
{"bond": "C9:C10", "length_angstrom": 1.396}
{"bond": "C10:C11", "length_angstrom": 1.390}
{"bond": "C11:C12", "length_angstrom": 1.391}
{"bond": "C12:C13", "length_angstrom": 1.390}
{"bond": "C13:C14", "length_angstrom": 1.390}
{"bond": "C7-C2", "length_angstrom": 1.523}
{"bond": "C14:C9", "length_angstrom": 1.395}
{"bond": "C3-H15", "length_angstrom": 1.081}
{"bond": "C4-H16", "length_angstrom": 1.082}
{"bond": "C5-H17", "length_angstrom": 1.081}
{"bond": "C6-H18", "length_angstrom": 1.083}
{"bond": "C7-H19", "length_angstrom": 1.094}
{"bond": "C8-H20", "length_angstrom": 1.091}
{"bond": "C8-H21", "length_angstrom": 1.089}
{"bond": "C10-H22", "length_angstrom": 1.082}
{"bond": "C11-H23", "length_angstrom": 1.081}
{"bond": "C12-H24", "length_angstrom": 1.081}
{"bond": "C13-H25", "length_angstrom": 1.081}
{"bond": "C14-H26", "length_angstrom": 1.083}

{"angle": "O1-C2-C3", "value_degrees": 121.7}
{"angle": "O1-C2-C7", "value_degrees": 120.0}
{"angle": "C3-C2-C7", "value_degrees": 118.3}
{"angle": "C2-C3-C4", "value_degrees": 120.9}
{"angle": "C3-C4-C5", "value_degrees": 122.1}
{"angle": "C4-C5-C6", "value_degrees": 120.7}
{"angle": "C5-C6-C7", "value_degrees": 122.5}
{"angle": "C6-C7-C8", "value_degrees": 111.3}
{"angle": "C6-C7-C2", "value_degrees": 115.1}
{"angle": "C8-C7-C2", "value_degrees": 108.6}
{"angle": "C7-C8-C9", "value_degrees": 113.0}
{"angle": "C8-C9-C10", "value_degrees": 120.4}
{"angle": "C8-C9-C14", "value_degrees": 120.9}
{"angle": "C10-C9-C14", "value_degrees": 118.6}

CN(CF)c1cnc(COC(=O)CN(C)c2nsc(C#N)n2)nn1:

{"bond": "C1-N2", "length_angstrom": 1.460}
{"bond": "N2-C3", "length_angstrom": 1.412}
{"bond": "C3-F4", "length_angstrom": 1.404}
{"bond": "N2-C5", "length_angstrom": 1.385}
{"bond": "C5:C6", "length_angstrom": 1.415}
{"bond": "C6:N7", "length_angstrom": 1.311}
{"bond": "N7:C8", "length_angstrom": 1.345}
{"bond": "C8-C9", "length_angstrom": 1.504}
{"bond": "C9-O10", "length_angstrom": 1.435}
{"bond": "O10-C11", "length_angstrom": 1.338}
{"bond": "C11=O12", "length_angstrom": 1.203}
{"bond": "C11-C13", "length_angstrom": 1.518}
{"bond": "C13-N14", "length_angstrom": 1.444}
{"bond": "N14-C15", "length_angstrom": 1.454}
{"bond": "N14-C16", "length_angstrom": 1.364}
{"bond": "C16:N17", "length_angstrom": 1.326}
{"bond": "N17:S18", "length_angstrom": 1.635}
{"bond": "S18:C19", "length_angstrom": 1.705}
{"bond": "C19-C20", "length_angstrom": 1.427}
{"bond": "C20#N21", "length_angstrom": 1.158}
{"bond": "C19:N22", "length_angstrom": 1.309}
{"bond": "C8:N23", "length_angstrom": 1.318}
{"bond": "N23:N24", "length_angstrom": 1.336}
{"bond": "N24:C5", "length_angstrom": 1.327}
{"bond": "N22:C16", "length_angstrom": 1.372}
{"bond": "C1-H25", "length_angstrom": 1.087}
{"bond": "C1-H26", "length_angstrom": 1.090}
{"bond": "C1-H27", "length_angstrom": 1.085}
{"bond": "C3-H28", "length_angstrom": 1.086}
{"bond": "C3-H29", "length_angstrom": 1.084}
{"bond": "C6-H30", "length_angstrom": 1.082}
{"bond": "C9-H31", "length_angstrom": 1.087}
{"bond": "C9-H32", "length_angstrom": 1.087}
{"bond": "C13-H33", "length_angstrom": 1.089}
{"bond": "C13-H34", "length_angstrom": 1.087}
{"bond": "C15-H35", "length_angstrom": 1.087}
{"bond": "C15-H36", "length_angstrom": 1.085}
{"bond": "C15-H37", "length_angstrom": 1.092}

{"angle": "C1-N2-C3", "value_degrees": 116.3}
{"angle": "C1-N2-C5", "value_degrees": 116.4}
{"angle": "C3-N2-C5", "value_degrees": 118.6}
{"angle": "N2-C3-F4", "value_degrees": 111.5}
{"angle": "N2-C5-C6", "value_degrees": 122.9}
{"angle": "N2-C5-N24", "value_degrees": 116.9}
{"angle": "C6-C5-N24", "value_degrees": 120.1}
{"angle": "C5-C6-N7", "value_degrees": 120.4}
{"angle": "C6-N7-C8", "value_degrees": 115.6}
{"angle": "N7-C8-C9", "value_degrees": 117.7}
{"angle": "N7-C8-N23", "value_degrees": 125.8}
{"angle": "C9-C8-N23", "value_degrees": 116.5}
{"angle": "C8-C9-O10", "value_degrees": 111.4}
{"angle": "C9-O10-C11", "value_degrees": 114.6}

CC(=O)N[C@H]1CC[C@H](C(C)(C)C)CC[C@H](/C=N\c2ccccc2)C1:

{"bond": "C1-C2", "length_angstrom": 1.509}
{"bond": "C2=O3", "length_angstrom": 1.221}
{"bond": "C2-N4", "length_angstrom": 1.358}
{"bond": "N4-C5", "length_angstrom": 1.455}
{"bond": "C5-C6", "length_angstrom": 1.530}
{"bond": "C6-C7", "length_angstrom": 1.536}
{"bond": "C7-C8", "length_angstrom": 1.549}
{"bond": "C8-C9", "length_angstrom": 1.555}
{"bond": "C9-C10", "length_angstrom": 1.527}
{"bond": "C9-C11", "length_angstrom": 1.532}
{"bond": "C9-C12", "length_angstrom": 1.533}
{"bond": "C8-C13", "length_angstrom": 1.543}
{"bond": "C13-C14", "length_angstrom": 1.530}
{"bond": "C14-C15", "length_angstrom": 1.533}
{"bond": "C15-C16", "length_angstrom": 1.502}
{"bond": "C16=N17", "length_angstrom": 1.275}
{"bond": "N17-C18", "length_angstrom": 1.410}
{"bond": "C18:C19", "length_angstrom": 1.396}
{"bond": "C19:C20", "length_angstrom": 1.391}
{"bond": "C20:C21", "length_angstrom": 1.391}
{"bond": "C21:C22", "length_angstrom": 1.392}
{"bond": "C22:C23", "length_angstrom": 1.390}
{"bond": "C15-C24", "length_angstrom": 1.540}
{"bond": "C24-C5", "length_angstrom": 1.531}
{"bond": "C23:C18", "length_angstrom": 1.396}
{"bond": "C1-H25", "length_angstrom": 1.088}
{"bond": "C1-H26", "length_angstrom": 1.089}
{"bond": "C1-H27", "length_angstrom": 1.087}
{"bond": "N4-H28", "length_angstrom": 1.007}
{"bond": "C5-H29", "length_angstrom": 1.091}
{"bond": "C6-H30", "length_angstrom": 1.091}
{"bond": "C6-H31", "length_angstrom": 1.095}
{"bond": "C7-H32", "length_angstrom": 1.093}
{"bond": "C7-H33", "length_angstrom": 1.087}
{"bond": "C8-H34", "length_angstrom": 1.098}
{"bond": "C10-H35", "length_angstrom": 1.091}
{"bond": "C10-H36", "length_angstrom": 1.091}
{"bond": "C10-H37", "length_angstrom": 1.090}
{"bond": "C11-H38", "length_angstrom": 1.091}
{"bond": "C11-H39", "length_angstrom": 1.088}
{"bond": "C11-H40", "length_angstrom": 1.092}
{"bond": "C12-H41", "length_angstrom": 1.091}
{"bond": "C12-H42", "length_angstrom": 1.092}
{"bond": "C12-H43", "length_angstrom": 1.088}
{"bond": "C13-H44", "length_angstrom": 1.091}
{"bond": "C13-H45", "length_angstrom": 1.089}
{"bond": "C14-H46", "length_angstrom": 1.095}
{"bond": "C14-H47", "length_angstrom": 1.094}
{"bond": "C15-H48", "length_angstrom": 1.088}
{"bond": "C16-H49", "length_angstrom": 1.091}
{"bond": "C19-H50", "length_angstrom": 1.082}
{"bond": "C20-H51", "length_angstrom": 1.081}
{"bond": "C21-H52", "length_angstrom": 1.080}
{"bond": "C22-H53", "length_angstrom": 1.082}
{"bond": "C23-H54", "length_angstrom": 1.081}
{"bond": "C24-H55", "length_angstrom": 1.091}
{"bond": "C24-H56", "length_angstrom": 1.090}

{"angle": "C1-C2-O3", "value_degrees": 121.9}
{"angle": "C1-C2-N4", "value_degrees": 115.9}
{"angle": "O3-C2-N4", "value_degrees": 122.3}
{"angle": "C2-N4-C5", "value_degrees": 121.4}
{"angle": "N4-C5-C6", "value_degrees": 107.7}
{"angle": "N4-C5-C24", "value_degrees": 111.2}
{"angle": "C6-C5-C24", "value_degrees": 115.3}
{"angle": "C5-C6-C7", "value_degrees": 116.5}
{"angle": "C6-C7-C8", "value_degrees": 116.3}
{"angle": "C7-C8-C9", "value_degrees": 112.4}
{"angle": "C7-C8-C13", "value_degrees": 111.7}
{"angle": "C9-C8-C13", "value_degrees": 112.4}
{"angle": "C8-C9-C10", "value_degrees": 111.3}
{"angle": "C8-C9-C11", "value_degrees": 109.8}

CC(=O)N[C@H]1CC[C@H](C(C)(C)C)CC[C@@H](/C=N/c2ccccc2)C1:

{"bond": "C1-C2", "length_angstrom": 1.511}
{"bond": "C2=O3", "length_angstrom": 1.224}
{"bond": "C2-N4", "length_angstrom": 1.351}
{"bond": "N4-C5", "length_angstrom": 1.451}
{"bond": "C5-C6", "length_angstrom": 1.529}
{"bond": "C6-C7", "length_angstrom": 1.538}
{"bond": "C7-C8", "length_angstrom": 1.536}
{"bond": "C8-C9", "length_angstrom": 1.558}
{"bond": "C9-C10", "length_angstrom": 1.533}
{"bond": "C9-C11", "length_angstrom": 1.533}
{"bond": "C9-C12", "length_angstrom": 1.529}
{"bond": "C8-C13", "length_angstrom": 1.536}
{"bond": "C13-C14", "length_angstrom": 1.539}
{"bond": "C14-C15", "length_angstrom": 1.540}
{"bond": "C15-C16", "length_angstrom": 1.498}
{"bond": "C16=N17", "length_angstrom": 1.272}
{"bond": "N17-C18", "length_angstrom": 1.415}
{"bond": "C18:C19", "length_angstrom": 1.395}
{"bond": "C19:C20", "length_angstrom": 1.388}
{"bond": "C20:C21", "length_angstrom": 1.392}
{"bond": "C21:C22", "length_angstrom": 1.390}
{"bond": "C22:C23", "length_angstrom": 1.391}
{"bond": "C15-C24", "length_angstrom": 1.535}
{"bond": "C24-C5", "length_angstrom": 1.532}
{"bond": "C23:C18", "length_angstrom": 1.394}
{"bond": "C1-H25", "length_angstrom": 1.087}
{"bond": "C1-H26", "length_angstrom": 1.089}
{"bond": "C1-H27", "length_angstrom": 1.089}
{"bond": "N4-H28", "length_angstrom": 1.012}
{"bond": "C5-H29", "length_angstrom": 1.094}
{"bond": "C6-H30", "length_angstrom": 1.090}
{"bond": "C6-H31", "length_angstrom": 1.090}
{"bond": "C7-H32", "length_angstrom": 1.095}
{"bond": "C7-H33", "length_angstrom": 1.087}
{"bond": "C8-H34", "length_angstrom": 1.099}
{"bond": "C10-H35", "length_angstrom": 1.092}
{"bond": "C10-H36", "length_angstrom": 1.088}
{"bond": "C10-H37", "length_angstrom": 1.091}
{"bond": "C11-H38", "length_angstrom": 1.088}
{"bond": "C11-H39", "length_angstrom": 1.092}
{"bond": "C11-H40", "length_angstrom": 1.091}
{"bond": "C12-H41", "length_angstrom": 1.090}
{"bond": "C12-H42", "length_angstrom": 1.090}
{"bond": "C12-H43", "length_angstrom": 1.091}
{"bond": "C13-H44", "length_angstrom": 1.088}
{"bond": "C13-H45", "length_angstrom": 1.093}
{"bond": "C14-H46", "length_angstrom": 1.089}
{"bond": "C14-H47", "length_angstrom": 1.093}
{"bond": "C15-H48", "length_angstrom": 1.099}
{"bond": "C16-H49", "length_angstrom": 1.097}
{"bond": "C19-H50", "length_angstrom": 1.082}
{"bond": "C20-H51", "length_angstrom": 1.081}
{"bond": "C21-H52", "length_angstrom": 1.080}
{"bond": "C22-H53", "length_angstrom": 1.081}
{"bond": "C23-H54", "length_angstrom": 1.081}
{"bond": "C24-H55", "length_angstrom": 1.091}
{"bond": "C24-H56", "length_angstrom": 1.092}

{"angle": "C1-C2-O3", "value_degrees": 121.7}
{"angle": "C1-C2-N4", "value_degrees": 115.3}
{"angle": "O3-C2-N4", "value_degrees": 123.0}
{"angle": "C2-N4-C5", "value_degrees": 121.5}
{"angle": "N4-C5-C6", "value_degrees": 110.7}
{"angle": "N4-C5-C24", "value_degrees": 110.8}
{"angle": "C6-C5-C24", "value_degrees": 116.8}
{"angle": "C5-C6-C7", "value_degrees": 114.7}
{"angle": "C6-C7-C8", "value_degrees": 116.0}
{"angle": "C7-C8-C9", "value_degrees": 112.6}
{"angle": "C7-C8-C13", "value_degrees": 112.6}
{"angle": "C9-C8-C13", "value_degrees": 111.8}
{"angle": "C8-C9-C10", "value_degrees": 110.4}
{"angle": "C8-C9-C11", "value_degrees": 110.1}

CC(=O)N[C@H]1CC[C@@H](C(C)(C)C)CC[C@@H](/C=N/c2ccccc2)C1:

{"bond": "C1-C2", "length_angstrom": 1.509}
{"bond": "C2=O3", "length_angstrom": 1.219}
{"bond": "C2-N4", "length_angstrom": 1.358}
{"bond": "N4-C5", "length_angstrom": 1.456}
{"bond": "C5-C6", "length_angstrom": 1.528}
{"bond": "C6-C7", "length_angstrom": 1.526}
{"bond": "C7-C8", "length_angstrom": 1.541}
{"bond": "C8-C9", "length_angstrom": 1.551}
{"bond": "C9-C10", "length_angstrom": 1.529}
{"bond": "C9-C11", "length_angstrom": 1.530}
{"bond": "C9-C12", "length_angstrom": 1.530}
{"bond": "C8-C13", "length_angstrom": 1.532}
{"bond": "C13-C14", "length_angstrom": 1.531}
{"bond": "C14-C15", "length_angstrom": 1.542}
{"bond": "C15-C16", "length_angstrom": 1.499}
{"bond": "C16=N17", "length_angstrom": 1.271}
{"bond": "N17-C18", "length_angstrom": 1.412}
{"bond": "C18:C19", "length_angstrom": 1.395}
{"bond": "C19:C20", "length_angstrom": 1.388}
{"bond": "C20:C21", "length_angstrom": 1.393}
{"bond": "C21:C22", "length_angstrom": 1.389}
{"bond": "C22:C23", "length_angstrom": 1.391}
{"bond": "C15-C24", "length_angstrom": 1.544}
{"bond": "C24-C5", "length_angstrom": 1.537}
{"bond": "C23:C18", "length_angstrom": 1.395}
{"bond": "C1-H25", "length_angstrom": 1.088}
{"bond": "C1-H26", "length_angstrom": 1.088}
{"bond": "C1-H27", "length_angstrom": 1.087}
{"bond": "N4-H28", "length_angstrom": 1.004}
{"bond": "C5-H29", "length_angstrom": 1.090}
{"bond": "C6-H30", "length_angstrom": 1.096}
{"bond": "C6-H31", "length_angstrom": 1.093}
{"bond": "C7-H32", "length_angstrom": 1.090}
{"bond": "C7-H33", "length_angstrom": 1.090}
{"bond": "C8-H34", "length_angstrom": 1.094}
{"bond": "C10-H35", "length_angstrom": 1.090}
{"bond": "C10-H36", "length_angstrom": 1.090}
{"bond": "C10-H37", "length_angstrom": 1.091}
{"bond": "C11-H38", "length_angstrom": 1.092}
{"bond": "C11-H39", "length_angstrom": 1.091}
{"bond": "C11-H40", "length_angstrom": 1.090}
{"bond": "C12-H41", "length_angstrom": 1.092}
{"bond": "C12-H42", "length_angstrom": 1.089}
{"bond": "C12-H43", "length_angstrom": 1.091}
{"bond": "C13-H44", "length_angstrom": 1.093}
{"bond": "C13-H45", "length_angstrom": 1.091}
{"bond": "C14-H46", "length_angstrom": 1.092}
{"bond": "C14-H47", "length_angstrom": 1.093}
{"bond": "C15-H48", "length_angstrom": 1.093}
{"bond": "C16-H49", "length_angstrom": 1.099}
{"bond": "C19-H50", "length_angstrom": 1.081}
{"bond": "C20-H51", "length_angstrom": 1.081}
{"bond": "C21-H52", "length_angstrom": 1.081}
{"bond": "C22-H53", "length_angstrom": 1.081}
{"bond": "C23-H54", "length_angstrom": 1.082}
{"bond": "C24-H55", "length_angstrom": 1.095}
{"bond": "C24-H56", "length_angstrom": 1.091}

{"angle": "C1-C2-O3", "value_degrees": 122.1}
{"angle": "C1-C2-N4", "value_degrees": 115.9}
{"angle": "O3-C2-N4", "value_degrees": 122.0}
{"angle": "C2-N4-C5", "value_degrees": 121.7}
{"angle": "N4-C5-C6", "value_degrees": 106.9}
{"angle": "N4-C5-C24", "value_degrees": 110.4}
{"angle": "C6-C5-C24", "value_degrees": 115.8}
{"angle": "C5-C6-C7", "value_degrees": 115.8}
{"angle": "C6-C7-C8", "value_degrees": 114.1}
{"angle": "C7-C8-C9", "value_degrees": 113.4}
{"angle": "C7-C8-C13", "value_degrees": 111.2}
{"angle": "C9-C8-C13", "value_degrees": 113.2}
{"angle": "C8-C9-C10", "value_degrees": 112.7}
{"angle": "C8-C9-C11", "value_degrees": 108.8}